## Conformers, computed (isolated molecules, atoms numbered as in the SMILES, hydrogens last, ±0.1 kcal/mol)

### C/C(=N/[C@H]1CNCSC1)c1ncc2c(O)nnnc2c1S(C)(=O)=O

{"conformer": "1", "shape": "C2-N3-C4-C5 132°; C1-C2-C10-N11 -87°; C13-C14-O15-H37 -180°; C19-C20-S21-C22 -60°; N3 on C4 equatorial", "delta_e_kcal_per_mol": 0.00}
{"conformer": "2", "shape": "C2-N3-C4-C5 114°; C1-C2-C10-N11 82°; C13-C14-O15-H37 180°; C19-C20-S21-C22 -51°; N3 on C4 equatorial", "delta_e_kcal_per_mol": 0.09}
{"conformer": "3", "shape": "C2-N3-C4-C5 127°; C1-C2-C10-N11 -82°; C13-C14-O15-H37 -180°; C19-C20-S21-C22 -64°", "delta_e_kcal_per_mol": 4.50}
{"conformer": "4", "shape": "C2-N3-C4-C5 134°; C1-C2-C10-N11 -82°; C13-C14-O15-H37 -179°; C19-C20-S21-C22 52°", "delta_e_kcal_per_mol": 7.36}

### C/C(=N\[C@H]1CNCSC1)c1ncc2c(O)nnnc2c1S(C)(=O)=O

{"conformer": "1", "shape": "C2-N3-C4-C5 116°; C1-C2-C10-N11 -62°; C13-C14-O15-H37 -180°; C19-C20-S21-C22 -78°; N3 on C4 equatorial", "delta_e_kcal_per_mol": 0.00}
{"conformer": "2", "shape": "C2-N3-C4-C5 108°; C1-C2-C10-N11 -66°; C13-C14-O15-H37 -180°; C19-C20-S21-C22 43°; N3 on C4 equatorial", "delta_e_kcal_per_mol": 1.37}
{"conformer": "3", "shape": "C2-N3-C4-C5 106°; C1-C2-C10-N11 -63°; C13-C14-O15-H37 -180°; C19-C20-S21-C22 -77°", "delta_e_kcal_per_mol": 5.18}
{"conformer": "4", "shape": "C2-N3-C4-C5 132°; C1-C2-C10-N11 66°; C13-C14-O15-H37 180°; C19-C20-S21-C22 76°", "delta_e_kcal_per_mol": 5.76}

### NCCNC(=O)[C@H](N)S

{"conformer": "1", "shape": "H10-N1-C2-C3 171°; N1-C2-C3-N4 -57°; C2-C3-N4-C5 -155°; C3-N4-C5-O6 3°; N4-C5-C7-N8 -15°", "delta_e_kcal_per_mol": 0.00}
{"conformer": "2", "shape": "H10-N1-C2-C3 -51°; N1-C2-C3-N4 -52°; C2-C3-N4-C5 91°; C3-N4-C5-O6 9°; N4-C5-C7-N8 -15°", "delta_e_kcal_per_mol": 0.85}
{"conformer": "3", "shape": "H10-N1-C2-C3 61°; N1-C2-C3-N4 -61°; C2-C3-N4-C5 -82°; C3-N4-C5-O6 1°; N4-C5-C7-N8 -18°", "delta_e_kcal_per_mol": 1.10}
{"conformer": "4", "shape": "H10-N1-C2-C3 -62°; N1-C2-C3-N4 178°; C2-C3-N4-C5 -86°; C3-N4-C5-O6 -1°; N4-C5-C7-N8 -19°", "delta_e_kcal_per_mol": 1.29}
{"conformer": "5", "shape": "H10-N1-C2-C3 78°; N1-C2-C3-N4 -56°; C2-C3-N4-C5 -75°; C3-N4-C5-O6 -12°; N4-C5-C7-N8 23°", "delta_e_kcal_per_mol": 1.65}

### CN(C)c1c(/N=C\c2cccnn2)[nH]c(C#N)c1CC(F)(F)F

{"conformer": "1", "shape": "C1-N2-C4-C5 -74°; C4-C5-N6-C7 123°; N6-C7-C8-C9 -25°; C15-C18-C19-C20 81°; C18-C19-C20-F21 178°", "delta_e_kcal_per_mol": 0.00}
{"conformer": "2", "shape": "C1-N2-C4-C5 -28°; C4-C5-N6-C7 -59°; N6-C7-C8-C9 -36°; C15-C18-C19-C20 -76°; C18-C19-C20-F21 -177°", "delta_e_kcal_per_mol": 0.15}
{"conformer": "3", "shape": "C1-N2-C4-C5 -43°; C4-C5-N6-C7 -74°; N6-C7-C8-C9 -29°; C15-C18-C19-C20 -79°; C18-C19-C20-F21 63°", "delta_e_kcal_per_mol": 0.40}
{"conformer": "4", "shape": "C1-N2-C4-C5 67°; C4-C5-N6-C7 130°; N6-C7-C8-C9 -27°; C15-C18-C19-C20 -85°; C18-C19-C20-F21 -178°", "delta_e_kcal_per_mol": 1.12}
{"conformer": "5", "shape": "C1-N2-C4-C5 -147°; C4-C5-N6-C7 47°; N6-C7-C8-C9 -140°; C15-C18-C19-C20 -97°; C18-C19-C20-F21 -60°", "delta_e_kcal_per_mol": 1.21}

### NNc1cnnc2ccc(CCc3cnc4n[nH]nc4c3)cc12

{"conformer": "1", "shape": "H24-N1-N2-C3 -146°; N1-N2-C3-C4 18°; C9-C10-C11-C12 -81°; C10-C11-C12-C13 -45°; C11-C12-C13-C14 -67°", "delta_e_kcal_per_mol": 0.00}
{"conformer": "2", "shape": "H24-N1-N2-C3 -20°; N1-N2-C3-C4 122°; C9-C10-C11-C12 -84°; C10-C11-C12-C13 -66°; C11-C12-C13-C14 -82°", "delta_e_kcal_per_mol": 3.65}
{"conformer": "3", "shape": "H24-N1-N2-C3 -96°; N1-N2-C3-C4 -13°; C9-C10-C11-C12 171°; C10-C11-C12-C13 -57°; C11-C12-C13-C14 127°", "delta_e_kcal_per_mol": 4.19}
{"conformer": "4", "shape": "H24-N1-N2-C3 -80°; N1-N2-C3-C4 16°; C9-C10-C11-C12 -78°; C10-C11-C12-C13 -179°; C11-C12-C13-C14 178°", "delta_e_kcal_per_mol": 4.32}
{"conformer": "5", "shape": "H24-N1-N2-C3 -146°; N1-N2-C3-C4 13°; C9-C10-C11-C12 -77°; C10-C11-C12-C13 176°; C11-C12-C13-C14 -79°", "delta_e_kcal_per_mol": 4.87}

### CC(=O)COCN

{"conformer": "1", "shape": "C1-C2-C4-O5 -7°; C2-C4-O5-C6 177°; C4-O5-C6-N7 180°; O5-C6-N7-H15 60°", "delta_e_kcal_per_mol": 0.00}
{"conformer": "2", "shape": "C1-C2-C4-O5 -173°; C2-C4-O5-C6 -70°; C4-O5-C6-N7 117°; O5-C6-N7-H15 62°; hydrogen bond N7-H···O3 2.28 Å", "delta_e_kcal_per_mol": 0.43}
{"conformer": "3", "shape": "C1-C2-C4-O5 176°; C2-C4-O5-C6 77°; C4-O5-C6-N7 180°; O5-C6-N7-H15 63°", "delta_e_kcal_per_mol": 0.64}
{"conformer": "4", "shape": "C1-C2-C4-O5 -49°; C2-C4-O5-C6 -84°; C4-O5-C6-N7 66°; O5-C6-N7-H15 56°", "delta_e_kcal_per_mol": 0.71}
{"conformer": "5", "shape": "C1-C2-C4-O5 36°; C2-C4-O5-C6 75°; C4-O5-C6-N7 178°; O5-C6-N7-H15 60°", "delta_e_kcal_per_mol": 0.75}